Computed heats of reaction (gas phase, 298.15 K, from a machine-learned potential, ±3 kJ/mol)

| reaction | type | reaction enthalpy (kJ/mol) |
| --- | --- | --- |
| CS(=O)(=O)N1CCOC(C=O)C1 + water (O) = CS(=O)(=O)N1CCOC(C(O)O)C1 | hydration of the carbonyl group | -41.8 |
| CS(=O)(=O)N1CCOC(C=O)C1 + chlorine (ClCl) = CS(=O)(=O)N1CC(C=O)OCC1Cl + hydrogen chloride (Cl) | chlorination of a saturated carbon | -133.5 |
| CS(=O)(=O)N1CCOC(C=O)C1 + methylamine (CN) = CN=CC1CN(S(C)(=O)=O)CCO1 + water (O) | imine formation with methylamine | -28.8 |
| CS(=O)(=O)N1CCOC(C=O)C1 + hydrogen peroxide (OO) = CS(=O)(=O)N1CCOC(C(=O)O)C1 + water (O) | oxidation of the C(=O)-H group with hydrogen peroxide | -362.5 |
| CS(=O)(=O)N1CCOC(CN)C1 + chlorine (ClCl) = CS(=O)(=O)N1CCOC(CN)C1Cl + hydrogen chloride (Cl) | chlorination of a saturated carbon | -133.5 |
| CS(=O)(=O)N1CCOC(CN)C1 + chlorine (ClCl) = NCC1CN(S(=O)(=O)CCl)CCO1 + hydrogen chloride (Cl) | chlorination of a saturated carbon | -91.4 |
| CS(=O)(=O)N1CCOC(CN)C1 + methane (C) = CC1CN(S(C)(=O)=O)CCO1 + methylamine (CN) | exchange of groups with methane | 18.9 |
| CS(=O)(=O)N1CCOC(F)C1 + chlorine (ClCl) = CS(=O)(=O)N1CC(F)OCC1Cl + hydrogen chloride (Cl) | chlorination of a saturated carbon | -127.0 |
| CS(=O)(=O)N1CCOC(F)C1 + chlorine (ClCl) = CS(=O)(=O)N1CCOC(F)(Cl)C1 + hydrogen chloride (Cl) | chlorination of a saturated carbon | -127.6 |